**Enthalpies of homolysis, computed (gas phase, 298.15 K, ±1.8 kJ/mol)**

O=S(=O)(O)CCl

bond: radicals formed; enthalpy of homolysis (kJ/mol)
O-S: O=[S](=O)CCl + hydroxyl radical, [OH]; 381
C-S: O=[S](=O)O + [CH2]Cl; 300
C-Cl: [CH2]S(=O)(=O)O + chlorine atom, [Cl]; 343
O-H: [O]S(=O)(=O)CCl + hydrogen atom, [H]; 460
C-H: O=S(=O)(O)[CH]Cl + hydrogen atom, [H]; 412

O=S(=O)(O)CF

O-S: O=[S](=O)CF + hydroxyl radical, [OH]; 380
C-S: O=[S](=O)O + [CH2]F; 309
C-F: [CH2]S(=O)(=O)O + fluorine atom, [F]; 455
O-H: [O]S(=O)(=O)CF + hydrogen atom, [H]; 460
C-H: O=S(=O)(O)[CH]F + hydrogen atom, [H]; 424

O=S(=O)(O)CO

O-S: O=[S](=O)CO + hydroxyl radical, [OH]; 373
C-S: O=[S](=O)O + [CH2]O; 312
C-O: [CH2]S(=O)(=O)O + hydroxyl radical, [OH]; 403
O-H: [O]S(=O)(=O)CO + hydrogen atom, [H]; 461
C-H: O=S(=O)(O)[CH]O + hydrogen atom, [H]; 395
O-H: [O]CS(=O)(=O)O + hydrogen atom, [H]; 456